Computed conformers (isolated molecules, atoms numbered as in the SMILES, hydrogens last, machine-learned potential, ±0.1 kcal/mol)

Br/C=C/Cc1ccccc1:

conformer	shape	ΔE (kcal/mol)
1	C2-C3-C4-C5 0°; C3-C4-C5-C6 -88°	0.00
2	C2-C3-C4-C5 -120°; C3-C4-C5-C6 79°	0.38

Br/C=C\Cc1ccccc1:

conformer	shape	ΔE (kcal/mol)
1	C2-C3-C4-C5 114°; C3-C4-C5-C6 -65°	0.00
2	C2-C3-C4-C5 -109°; C3-C4-C5-C6 -108°	0.03

C=C[C@]1(N(C)C)C[C@H](OC)c2n[nH]nc21:

conformer	shape	ΔE (kcal/mol)
1	C1-C2-C3-N4 -129°; C2-C3-N4-C5 -175°; C7-C8-O9-C10 175°	0.00
2	C1-C2-C3-N4 -107°; C2-C3-N4-C5 63°; C7-C8-O9-C10 179°	0.92
3	C1-C2-C3-N4 -130°; C2-C3-N4-C5 -176°; C7-C8-O9-C10 -74°	1.60
4	C1-C2-C3-N4 -106°; C2-C3-N4-C5 -54°; C7-C8-O9-C10 174°	1.79
5	C1-C2-C3-N4 128°; C2-C3-N4-C5 172°; C7-C8-O9-C10 175°	2.57

O=C(CS)Nc1cccc([N+](=O)[O-])c1:

conformer	shape	ΔE (kcal/mol)
1	O1-C2-C3-S4 164°; C2-C3-S4-H17 -72°; O1-C2-N5-C6 0°; C2-N5-C6-C7 1°; C9-C10-N11-O12 -179°	0.00
2	O1-C2-C3-S4 77°; C2-C3-S4-H17 -55°; O1-C2-N5-C6 -2°; C2-N5-C6-C7 -4°; C9-C10-N11-O12 179°	2.08
3	O1-C2-C3-S4 -90°; C2-C3-S4-H17 -69°; O1-C2-N5-C6 4°; C2-N5-C6-C7 -1°; C9-C10-N11-O12 -1°	3.42
4	O1-C2-C3-S4 180°; C2-C3-S4-H17 -180°; O1-C2-N5-C6 0°; C2-N5-C6-C7 0°; C9-C10-N11-O12 0°	3.97